# Conformers, calculated (gas phase, atoms numbered as in the SMILES, hydrogens last, from a machine-learned potential, ±0.4 kJ/mol)

## C=C[C@H](CC)O/C=C/C1CCC1

conformer: shape | relative energy (kJ/mol)
1: C1-C2-C3-C4 -105°; C2-C3-C4-C5 177°; C2-C3-O6-C7 -75°; C3-O6-C7-C8 1°; C7-C8-C9-C10 127° | 0.0
2: C1-C2-C3-C4 -106°; C2-C3-C4-C5 68°; C2-C3-O6-C7 -74°; C3-O6-C7-C8 -1°; C7-C8-C9-C10 -128° | 0.8
3: C1-C2-C3-C4 -104°; C2-C3-C4-C5 177°; C2-C3-O6-C7 -75°; C3-O6-C7-C8 1°; C7-C8-C9-C10 -11° | 3.7
4: C1-C2-C3-C4 -106°; C2-C3-C4-C5 68°; C2-C3-O6-C7 -75°; C3-O6-C7-C8 0°; C7-C8-C9-C10 11° | 4.6
5: C1-C2-C3-C4 -114°; C2-C3-C4-C5 -58°; C2-C3-O6-C7 -69°; C3-O6-C7-C8 171°; C7-C8-C9-C10 -127° | 6.2

## C=C[C@H](CC)O/C=C\CC#N

1: C1-C2-C3-C4 -119°; C2-C3-C4-C5 177°; C2-C3-O6-C7 -71°; C3-O6-C7-C8 -175°; C7-C8-C9-C10 122° | 0.0
2: C1-C2-C3-C4 -119°; C2-C3-C4-C5 178°; C2-C3-O6-C7 -68°; C3-O6-C7-C8 173°; C7-C8-C9-C10 -123° | 0.0
3: C1-C2-C3-C4 -119°; C2-C3-C4-C5 178°; C2-C3-O6-C7 -69°; C3-O6-C7-C8 164°; C7-C8-C9-C10 -124° | 0.2
4: C1-C2-C3-C4 -113°; C2-C3-C4-C5 -58°; C2-C3-O6-C7 -67°; C3-O6-C7-C8 171°; C7-C8-C9-C10 -123° | 3.1

## C=C[C@H](CC)O/C=C/[S@](C)=O

1: C1-C2-C3-C4 -106°; C2-C3-C4-C5 178°; C2-C3-O6-C7 -76°; C3-O6-C7-C8 2°; C7-C8-S9-C10 117° | 0.0
2: C1-C2-C3-C4 -105°; C2-C3-C4-C5 70°; C2-C3-O6-C7 -75°; C3-O6-C7-C8 2°; C7-C8-S9-C10 117° | 0.9
3: C1-C2-C3-C4 -121°; C2-C3-C4-C5 177°; C2-C3-O6-C7 -71°; C3-O6-C7-C8 179°; C7-C8-S9-C10 117° | 1.4
4: C1-C2-C3-C4 -124°; C2-C3-C4-C5 177°; C2-C3-O6-C7 -72°; C3-O6-C7-C8 175°; C7-C8-S9-C10 115° | 1.4
5: C1-C2-C3-C4 -121°; C2-C3-C4-C5 65°; C2-C3-O6-C7 -69°; C3-O6-C7-C8 -180°; C7-C8-S9-C10 117° | 2.0

## C=C[C@H](CC)O/C=C\[S@@](C)=O

1: C1-C2-C3-C4 112°; C2-C3-C4-C5 175°; C2-C3-O6-C7 -79°; C3-O6-C7-C8 161°; C7-C8-S9-C10 79° | 0.0
2: C1-C2-C3-C4 -119°; C2-C3-C4-C5 178°; C2-C3-O6-C7 -71°; C3-O6-C7-C8 167°; C7-C8-S9-C10 77° | 0.8
3: C1-C2-C3-C4 -120°; C2-C3-C4-C5 65°; C2-C3-O6-C7 -69°; C3-O6-C7-C8 165°; C7-C8-S9-C10 79° | 1.4
4: C1-C2-C3-C4 -114°; C2-C3-C4-C5 -58°; C2-C3-O6-C7 -66°; C3-O6-C7-C8 163°; C7-C8-S9-C10 81° | 3.5

## C=C[C@H](CC)O/C=C/c1ccc(C)cc1

1: C1-C2-C3-C4 -105°; C2-C3-C4-C5 176°; C2-C3-O6-C7 -74°; C3-O6-C7-C8 -1°; C7-C8-C9-C10 158° | 0.0
2: C1-C2-C3-C4 117°; C2-C3-C4-C5 -62°; C2-C3-O6-C7 -82°; C3-O6-C7-C8 10°; C7-C8-C9-C10 27° | 0.9
3: C1-C2-C3-C4 -118°; C2-C3-C4-C5 178°; C2-C3-O6-C7 -69°; C3-O6-C7-C8 176°; C7-C8-C9-C10 -2° | 1.2
4: C1-C2-C3-C4 -119°; C2-C3-C4-C5 66°; C2-C3-O6-C7 -68°; C3-O6-C7-C8 -167°; C7-C8-C9-C10 24° | 1.9
5: C1-C2-C3-C4 123°; C2-C3-C4-C5 70°; C2-C3-O6-C7 -159°; C3-O6-C7-C8 3°; C7-C8-C9-C10 -152° | 5.8

## C=C[C@H](CC)O/C=C/c1ccccc1

1: C1-C2-C3-C4 114°; C2-C3-C4-C5 174°; C2-C3-O6-C7 -82°; C3-O6-C7-C8 8°; C7-C8-C9-C10 -155° | 0.0
2: C1-C2-C3-C4 -105°; C2-C3-C4-C5 67°; C2-C3-O6-C7 -73°; C3-O6-C7-C8 -2°; C7-C8-C9-C10 159° | 1.7
3: C1-C2-C3-C4 -120°; C2-C3-C4-C5 177°; C2-C3-O6-C7 -71°; C3-O6-C7-C8 -171°; C7-C8-C9-C10 -160° | 2.2
4: C1-C2-C3-C4 -119°; C2-C3-C4-C5 66°; C2-C3-O6-C7 -67°; C3-O6-C7-C8 -167°; C7-C8-C9-C10 -156° | 3.0
5: C1-C2-C3-C4 -111°; C2-C3-C4-C5 74°; C2-C3-O6-C7 -160°; C3-O6-C7-C8 1°; C7-C8-C9-C10 22° | 4.5